Reaction energies (computed, gas phase, 298.15 K, ±0.03 eV)

reaction: type | reaction enthalpy (eV)
COc1ccc(C2CCC(c3cccs3)C2)cc1 + O[N+](=O)[O-] (nitric acid) ⇌ COc1ccc(C2CCC(c3cccs3)C2)c([N+](=O)[O-])c1 + O (water): nitration of the aromatic ring with nitric acid | -1.212
COc1ccc(C2CCC(c3cccs3)C2)cc1 + O[N+](=O)[O-] (nitric acid) ⇌ COc1ccc(C2CCC(c3cccs3)C2)cc1[N+](=O)[O-] + O (water): nitration of the aromatic ring with nitric acid | -1.095
COc1ccc(C2CCC(c3cccs3)C2)cc1 + ClCl (chlorine) ⇌ COc1ccc(C2CCC(c3sccc3Cl)C2)cc1 + Cl (hydrogen chloride): chlorination of the aromatic ring | -1.238
COc1ccc(C2CCC(c3cccs3)C2)cc1 + ClCl (chlorine) ⇌ COc1ccc(C2CCC(c3cc(Cl)cs3)C2)cc1 + Cl (hydrogen chloride): chlorination of the aromatic ring | -1.208
CP(C)C1CCC(C#N)C1 + C (methane) ⇌ C#N (hydrogen cyanide) + CC1CCC(P(C)C)C1: exchange of groups with methane | 0.428
CP(C)C1CCC(C#N)C1 + ClCl (chlorine) ⇌ CP(C)C1(Cl)CCC(C#N)C1 + Cl (hydrogen chloride): chlorination of a saturated carbon | -1.393
CP(C)C1CCC(C#N)C1 + O (water) ⇌ CP(C)C1CCC(C(N)=O)C1: addition of water to the C≡N bond | -0.731
CP(C)C1CCC(C#N)C1 + ClCl (chlorine) ⇌ CP(C)C1CCC(Cl)(C#N)C1 + Cl (hydrogen chloride): chlorination of a saturated carbon | -1.179
CP(C)C1CCC(C=O)C1 + ClCl (chlorine) ⇌ CP(C)C1CCC(Cl)(C=O)C1 + Cl (hydrogen chloride): chlorination of a saturated carbon | -1.337
CP(C)C1CCC(C=O)C1 + ClCl (chlorine) ⇌ CP(C)C1CC(Cl)C(C=O)C1 + Cl (hydrogen chloride): chlorination of a saturated carbon | -1.341
CP(C)C1CCC(C=O)C1 + NO (hydroxylamine) ⇌ CP(C)C1CCC(C=NO)C1 + O (water): oxime formation | -0.521
CP(C)C1CCC(C=O)C1 + CN (methylamine) ⇌ CN=CC1CCC(P(C)C)C1 + O (water): imine formation with methylamine | -0.199
CP(C)C1CCC(CN)C1 + ClCl (chlorine) ⇌ CP(C)C1CCC(Cl)(CN)C1 + Cl (hydrogen chloride): chlorination of a saturated carbon | -1.525
CP(C)C1CCC(CN)C1 + ClCl (chlorine) ⇌ CP(C)C1(Cl)CCC(CN)C1 + Cl (hydrogen chloride): chlorination of a saturated carbon | -1.439
CP(C)C1CCC(CN)C1 + C (methane) ⇌ CC1CCC(P(C)C)C1 + CN (methylamine): exchange of groups with methane | 0.193
CP(C)C1CCC(Cc2ccccc2)C1 + O[N+](=O)[O-] (nitric acid) ⇌ CP(C)C1CCC(Cc2ccccc2[N+](=O)[O-])C1 + O (water): nitration of the aromatic ring with nitric acid | -1.232
CP(C)C1CCC(Cc2ccccc2)C1 + O[N+](=O)[O-] (nitric acid) ⇌ CP(C)C1CCC(Cc2ccc([N+](=O)[O-])cc2)C1 + O (water): nitration of the aromatic ring with nitric acid | -1.355
CP(C)C1CCC(Cc2ccccc2)C1 + ClCl (chlorine) ⇌ CP(C)C1CC(Cc2ccccc2)CC1Cl + Cl (hydrogen chloride): chlorination of a saturated carbon | -1.383
CP(C)C1CCC(Cc2ccccc2)C1 + C (methane) ⇌ CC1CCC(P(C)C)C1 + Cc1ccccc1 (toluene): exchange of groups with methane | 0.151
CP(C)C1CCCC1 (dimethylphosphinocyclopentane) + ClCl (chlorine) ⇌ CP(CCl)C1CCCC1 + Cl (hydrogen chloride): chlorination of a saturated carbon | -1.200
CP(C)C1CCCC1 (dimethylphosphinocyclopentane) + ClCl (chlorine) ⇌ CP(C)C1CCCC1Cl + Cl (hydrogen chloride): chlorination of a saturated carbon | -1.395
CS(=O)(=O)C1CCC(Br)C1 + Cl (hydrogen chloride) ⇌ CS(=O)(=O)C1CCC(Cl)C1 + Br (hydrogen bromide): exchange of bromine for chlorine | 0.078
CS(=O)(=O)C1CCC(Br)C1 + N (ammonia) ⇌ CS(=O)(=O)C1CCC(N)C1 + Br (hydrogen bromide): exchange of bromine for amino | 0.187
CS(=O)(=O)C1CCC(Br)C1 + ClCl (chlorine) ⇌ CS(=O)(=O)C1CCC(Cl)(Br)C1 + Cl (hydrogen chloride): chlorination of a saturated carbon | -1.173
CS(=O)(=O)C1CCC(Br)C1 + ClCl (chlorine) ⇌ CS(=O)(=O)C1CCC(Br)C1Cl + Cl (hydrogen chloride): chlorination of a saturated carbon | -1.198
CS(=O)(=O)C1CCC(C2CC2)C1 + [H][H] (hydrogen) ⇌ CCCC1CCC(S(C)(=O)=O)C1: opening of the three-membered ring with hydrogen | -1.556
CS(=O)(=O)C1CCC(C2CC2)C1 + ClCl (chlorine) ⇌ CS(=O)(=O)C1CCC(Cl)(C2CC2)C1 + Cl (hydrogen chloride): chlorination of a saturated carbon | -1.439
CS(=O)(=O)C1CCC(C2CC2)C1 + ClCl (chlorine) ⇌ CS(=O)(=O)C1CCC(C2CC2)C1Cl + Cl (hydrogen chloride): chlorination of a saturated carbon | -1.336
CS(=O)(=O)C1CCC(C2CC2)C1 + [H][H] (hydrogen) ⇌ CC(C)C1CCC(S(C)(=O)=O)C1: opening of the three-membered ring with hydrogen | -1.620
CS(=O)(=O)C1CCC(CN)C1 + ClCl (chlorine) ⇌ CS(=O)(=O)C1CCC(C(N)Cl)C1 + Cl (hydrogen chloride): chlorination of a saturated carbon | -1.569
CS(=O)(=O)C1CCC(CN)C1 + ClCl (chlorine) ⇌ CS(=O)(=O)C1(Cl)CCC(CN)C1 + Cl (hydrogen chloride): chlorination of a saturated carbon | -1.239
CS(=O)(=O)C1CCC(CN)C1 + C (methane) ⇌ CC1CCC(S(C)(=O)=O)C1 + CN (methylamine): exchange of groups with methane | 0.200
CS(=O)(=O)C1CCC(Cl)C1 + ClCl (chlorine) ⇌ O=S(=O)(CCl)C1CCC(Cl)C1 + Cl (hydrogen chloride): chlorination of a saturated carbon | -0.941
CS(=O)(=O)C1CCC(Cl)C1 + O (water) ⇌ CS(=O)(=O)C1CCC(O)C1 + Cl (hydrogen chloride): exchange of chlorine for hydroxyl | 0.153
CS(=O)(=O)C1CCC(Cl)C1 ⇌ CS(=O)(=O)C1CC=CC1 + Cl (hydrogen chloride): loss of hydrogen chloride | 0.651
CS(=O)(=O)C1CCC(Cl)C1 + ClCl (chlorine) ⇌ CS(=O)(=O)C1CC(Cl)CC1Cl + Cl (hydrogen chloride): chlorination of a saturated carbon | -1.219
CS(=O)(=O)C1CCC(N)C1 + ClCl (chlorine) ⇌ CS(=O)(=O)C1CC(N)CC1Cl + Cl (hydrogen chloride): chlorination of a saturated carbon | -1.244
CS(=O)(=O)C1CCC(N)C1 + ClCl (chlorine) ⇌ CS(=O)(=O)C1CC(N)C(Cl)C1 + Cl (hydrogen chloride): chlorination of a saturated carbon | -1.330
CS(=O)(=O)C1CCC(c2ccccc2)C1 + ClCl (chlorine) ⇌ CS(=O)(=O)C1CCC(c2ccc(Cl)cc2)C1 + Cl (hydrogen chloride): chlorination of the aromatic ring | -1.279
CS(=O)(=O)C1CCC(c2ccccc2)C1 + O[N+](=O)[O-] (nitric acid) ⇌ CS(=O)(=O)C1CCC(c2cccc([N+](=O)[O-])c2)C1 + O (water): nitration of the aromatic ring with nitric acid | -1.345
CS(=O)(=O)C1CCC(c2ccccc2)C1 + ClCl (chlorine) ⇌ O=S(=O)(CCl)C1CCC(c2ccccc2)C1 + Cl (hydrogen chloride): chlorination of a saturated carbon | -1.004
CS(=O)(=O)C1CCC(c2ccccc2)C1 + ClCl (chlorine) ⇌ CS(=O)(=O)C1CCC(c2ccccc2Cl)C1 + Cl (hydrogen chloride): chlorination of the aromatic ring | -1.266